Conformers, computed (isolated molecules, atoms numbered as in the SMILES, hydrogens last, ±0.4 kJ/mol):

C=C(C#N)[C@@]12CCCC[C@H](S(C)(=O)=O)[C@@H]1COS2:

conformer,shape,relative energy (kJ/mol)
1,C1-C2-C5-C6 111°; C9-C10-S11-C12 163°,0.00
2,C1-C2-C5-C6 115°; C9-C10-S11-C12 75°,0.66
3,C1-C2-C5-C6 6°; C9-C10-S11-C12 171°,5.82
4,C1-C2-C5-C6 116°; C9-C10-S11-C12 -46°,13.49
5,C1-C2-C5-C6 -2°; C9-C10-S11-C12 65°,14.63

C=C(C#N)[C@@]12CCCC[C@H](S(C)(=O)=O)[C@H]1COS2:

conformer,shape,relative energy (kJ/mol)
1,C1-C2-C5-C6 -159°; C9-C10-S11-C12 63°,0.00
2,C1-C2-C5-C6 22°; C9-C10-S11-C12 70°,2.79
3,C1-C2-C5-C6 -159°; C9-C10-S11-C12 -58°,3.94
4,C1-C2-C5-C6 23°; C9-C10-S11-C12 154°,8.50
5,C1-C2-C5-C6 129°; C9-C10-S11-C12 52°,14.40

C=C(C#N)[C@@H]1SCO[C@@H]2CCC[C@@H]21:

conformer,shape,relative energy (kJ/mol)
1,C1-C2-C5-S6 5°; C2 on C5 equatorial; C10 on C9 equatorial; C12 on C13 axial,0.00
2,C1-C2-C5-S6 -124°; C2 on C5 equatorial; C10 on C9 equatorial; C12 on C13 axial,7.31
3,C1-C2-C5-S6 -124°,25.79
4,C1-C2-C5-S6 95°,27.90
5,C1-C2-C5-S6 36°,28.26

C=C(C#N)[C@@H]1SCO[C@@H]2CCC[C@H]21:

conformer,shape,relative energy (kJ/mol)
1,C1-C2-C5-S6 -108°; C2 on C5 equatorial; C10 on C9 equatorial; C12 on C13 equatorial,0.00
2,C1-C2-C5-S6 26°; C2 on C5 equatorial; C10 on C9 equatorial; C12 on C13 equatorial,1.40
3,C1-C2-C5-S6 -113°,14.63
4,C1-C2-C5-S6 7°,19.95

C=C(C#N)c1cncc2nc(CO)ccc12:

conformer,shape,relative energy (kJ/mol)
1,C1-C2-C5-C6 48°; N10-C11-C12-O13 -1°; C11-C12-O13-H23 1°; hydrogen bond O13-H···N10 2.00 Å,0.00
2,C1-C2-C5-C6 49°; N10-C11-C12-O13 -177°; C11-C12-O13-H23 -177°,9.32
3,C1-C2-C5-C6 135°; N10-C11-C12-O13 145°; C11-C12-O13-H23 -72°,14.38

C=C(/C(=N/[C@@H]1CCNCS1)C(=O)O)[C@@H]1CCS1:

conformer,shape,relative energy (kJ/mol)
1,C1-C2-C3-N4 176°; C3-N4-C5-C6 -148°; C2-C3-C11-O12 -62°; C3-C11-O13-H28 11°; C1-C2-C14-C15 104°; N4 on C5 equatorial,0.00
2,C1-C2-C3-N4 -178°; C3-N4-C5-C6 -137°; C2-C3-C11-O12 -80°; C3-C11-O13-H28 179°; C1-C2-C14-C15 104°,7.63
3,C1-C2-C3-N4 -178°; C3-N4-C5-C6 -110°; C2-C3-C11-O12 77°; C3-C11-O13-H28 -180°; C1-C2-C14-C15 -14°; N4 on C5 equatorial,7.88
4,C1-C2-C3-N4 173°; C3-N4-C5-C6 78°; C2-C3-C11-O12 101°; C3-C11-O13-H28 -178°; C1-C2-C14-C15 108°; N4 on C5 equatorial,11.58
5,C1-C2-C3-N4 -31°; C3-N4-C5-C6 -161°; C2-C3-C11-O12 63°; C3-C11-O13-H28 -180°; C1-C2-C14-C15 110°; N4 on C5 equatorial,20.77